Calculated conformers of N=C(CC1CC1)c1ccc(C(F)(F)F)cc1 (isolated molecules, atoms numbered as in the SMILES, hydrogens last, ±0.4 kJ/mol)

conformer,shape,relative energy (kJ/mol)
1,N1-C2-C3-C4 -4°; C2-C3-C4-C5 151°; N1-C2-C7-C8 3°; C9-C10-C11-F12 -129°,0.00
2,N1-C2-C3-C4 -117°; C2-C3-C4-C5 147°; N1-C2-C7-C8 -140°; C9-C10-C11-F12 -90°,7.25
3,N1-C2-C3-C4 -105°; C2-C3-C4-C5 -86°; N1-C2-C7-C8 -135°; C9-C10-C11-F12 158°,8.53
4,N1-C2-C3-C4 -105°; C2-C3-C4-C5 -156°; N1-C2-C7-C8 -135°; C9-C10-C11-F12 -28°,8.56
5,N1-C2-C3-C4 -111°; C2-C3-C4-C5 -160°; N1-C2-C7-C8 43°; C9-C10-C11-F12 -151°,8.73